Computed geometry (gas phase, Å, at the energy minimum)

**O/N=C\c1ccccc1/N=N/[C@@H]1CCc2cnncc21, C14H13N5O**

33
C14H13N5O
N 0.3741 -0.4174 -0.2052
C 1.7565 0.0230 -0.0301
H 4.5455 -1.7816 -0.6395
C 2.3096 -0.4600 1.2865
C 3.5809 -0.9680 1.1319
C -2.1745 2.5004 -1.0510
N 2.4149 -0.9171 3.6243
C 4.2193 -1.4324 2.2758
C 2.6885 -0.6645 -1.0444
H -4.7595 1.5543 -1.2101
C -2.2341 -1.1294 -0.0503
N 3.6456 -1.4074 3.4802
N -0.4244 0.5377 -0.2491
H 4.6967 -0.0414 -0.4367
C -2.6959 1.1497 -0.7896
C -1.7959 0.1550 -0.3679
N -2.6312 3.4507 -1.7795
C -4.0511 0.8094 -0.8924
H -1.2409 2.7622 -0.5751
H 2.2436 -1.6278 -1.2950
O -3.8171 3.1270 -2.4478
H -5.5365 -0.7052 -0.6451
H 5.2171 -1.8502 2.2544
H -3.9240 -2.4329 0.0994
H 2.7959 -0.0892 -1.9603
C -3.5792 -1.4405 -0.1533
H -3.9731 3.9209 -2.9637
C 1.7583 -0.4501 2.5603
H 0.7644 -0.0722 2.7602
C -4.4845 -0.4686 -0.5735
C 4.0216 -0.8890 -0.3030
H 1.8007 1.1143 -0.0905
H -1.5114 -1.8599 0.2801

Rotational constants (GHz): 0.723, 0.155, 0.143

**CN(C)[C@@H]1CO[C@H](N(C)C)C1, C8H18N2O**

29
C8H18N2O
N 2.1439 0.0054 -1.2652
H 0.9463 -1.7258 -1.3077
H -1.8778 1.3764 -0.8250
H -1.2505 -0.2510 -1.1847
C -1.0511 0.6897 -0.6573
N -1.6288 -0.6520 1.3549
H 2.2285 -1.6557 -2.5109
H 1.2450 0.2389 1.6681
H -3.2295 0.6727 1.8230
H 2.2005 1.3211 -2.9410
H -0.2564 -1.2861 2.8057
H -3.3222 -0.1231 0.2373
H 3.3863 1.6394 -1.6582
C -3.0270 -0.2612 1.2752
H -1.3857 -0.0407 3.3795
O 0.1268 1.3158 -1.1329
C -1.2819 -0.9308 2.7385
C -0.7759 0.3921 0.8131
C 1.2665 0.7776 -0.4289
H 0.7633 -0.6818 -2.7294
H 3.6039 0.2555 -2.7327
C 2.8648 0.8546 -2.2033
C 1.4766 -1.0657 -1.9899
H -0.8932 1.3276 1.3876
H 0.7726 -1.0748 0.5935
H -3.6462 -1.0488 1.7009
H 1.8419 1.6405 -0.0942
H -1.9386 -1.7086 3.1243
C 0.6980 -0.0012 0.7598

Rotational constants (GHz): 2.503, 0.594, 0.561